## Geometry and vibrations of CC(=O)[C@@H]1[C@@H]2OCCC[C@@H]2CCC[C@@H]1C=O, C13H20O3, computed (isolated molecules, Å, at the energy minimum)

Harmonic vibrations (cm^-1): 40, 63, 112, 127, 138, 144, 181, 185, 204, 238, 242, 281, 290, 322, 345, 360, 385, 425, 466, 520, 531, 553, 590, 665, 713, 731, 760, 788, 822, 864, 872, 882, 894, 913, 928, 976, 979, 994, 1004, 1019, 1048, 1052, 1081, 1087, 1104, 1129, 1158, 1161, 1173, 1202, 1206, 1229, 1235, 1255, 1282, 1293, 1300, 1310, 1328, 1340, 1358, 1364, 1376, 1380, 1386, 1389, 1395, 1404, 1409, 1421, 1427, 1435, 1478, 1486, 1488, 1489, 1497, 1503, 1509, 1514, 1762, 1767, 2958, 2971, 2998, 3002, 3013, 3016, 3025, 3026, 3032, 3042, 3045, 3049, 3080, 3082, 3093, 3098, 3105, 3113, 3119, 3161
Zero-point energy: 830 kJ/mol
Entropy at 298.15 K (vibrations below 60 cm^-1 counted as 60): 505.3 J/(mol K)
Rotational constants (GHz): 0.638, 0.565, 0.388

36
CC(=O)[C@@H]1[C@@H]2OCCC[C@@H]2CCC[C@@H]1C=O
C -2.858 -0.371 -1.899
C -2.639 -0.072 -0.437
O -3.480 -0.352 0.388
C -1.340 0.635 -0.039
C -0.159 -0.006 -0.759
O -0.188 -1.395 -0.457
C 0.684 -2.132 -1.306
C 2.122 -1.659 -1.190
C 2.199 -0.151 -1.418
C 1.230 0.579 -0.480
C 1.667 0.422 0.978
C 1.230 1.531 1.930
C -0.259 1.905 1.904
C -1.243 0.813 1.481
C -1.088 -0.478 2.256
O -0.494 -0.544 3.307
H -2.234 -1.217 -2.187
H -2.584 0.477 -2.526
H -3.902 -0.628 -2.051
H -1.430 1.643 -0.465
H -0.336 0.109 -1.839
H 0.339 -2.023 -2.344
H 0.577 -3.174 -1.015
H 2.732 -2.192 -1.921
H 2.505 -1.910 -0.201
H 3.216 0.210 -1.260
H 1.935 0.069 -2.457
H 1.212 1.641 -0.747
H 1.317 -0.540 1.352
H 2.759 0.372 1.008
H 1.496 1.218 2.938
H 1.810 2.432 1.717
H -0.538 2.254 2.897
H -0.417 2.750 1.229
H -2.246 1.144 1.776
H -1.594 -1.359 1.837